Calculated positions (Å), relaxed molecules. Atoms in the order of the SMILES, hydrogens last

18
C5H9BrO3
C -2.273 2.435 -0.138
O -1.142 1.910 0.570
C -0.914 0.608 0.363
O -1.576 -0.082 -0.370
C 0.241 0.115 1.200
C 0.865 -1.093 0.554
Br 2.119 -1.927 1.865
O 1.521 -0.698 -0.577
C 1.881 -1.769 -1.437
H -3.176 1.909 0.156
H -2.328 3.481 0.138
H -2.128 2.325 -1.210
H 0.984 0.900 1.324
H -0.146 -0.143 2.185
H 0.143 -1.885 0.362
H 2.334 -1.322 -2.314
H 2.597 -2.427 -0.943
H 0.995 -2.338 -1.726

Bonds of each atom but hydrogen, with their lengths:
C1: O2 1.434, H10 1.086, H11 1.083, H12 1.087
O2: C1 1.434, C3 1.338
C3: O2 1.338, O4 1.205, C5 1.509
O4: C3 1.205
C5: C3 1.509, C6 1.505, H13 1.088, H14 1.089
C6: C5 1.505, Br7 1.997, O8 1.366, H15 1.089
Br7: C6 1.997
O8: C6 1.366, C9 1.420
C9: O8 1.420, H16 1.084, H17 1.091, H18 1.092

Double bond: C3=O4

SMILES: COC(=O)C[C@H](Br)OC

19
C9H8O2
C -2.524 -0.764 0.338
C -1.570 -0.637 -0.581
C -0.116 -0.897 -0.292
C 0.722 0.318 -0.524
C 1.757 0.582 -1.363
C 2.141 1.940 -1.117
C 1.309 2.390 -0.148
O 0.438 1.417 0.227
C 0.006 -1.400 1.122
C -1.033 -1.486 1.949
O -2.323 -1.169 1.628
H -3.566 -0.562 0.153
H -1.856 -0.305 -1.568
H 0.270 -1.651 -0.987
H 2.187 -0.105 -2.069
H 2.926 2.500 -1.595
H 1.209 3.331 0.361
H 0.980 -1.678 1.497
H -0.959 -1.824 2.970

Bonds of each atom but hydrogen, with their lengths:
C1: C2 1.331, O11 1.367, H12 1.077
C2: C1 1.331, C3 1.505, H13 1.080
C3: C2 1.505, C4 1.494, C9 1.506, H14 1.096
C4: C3 1.494, C5 1.358, O8 1.361
C5: C4 1.358, C6 1.433, H15 1.075
C6: C5 1.433, C7 1.354, H16 1.076
C7: C6 1.354, O8 1.359, H17 1.075
O8: C4 1.361, C7 1.359
C9: C3 1.506, C10 1.331, H18 1.080
C10: C9 1.331, O11 1.367, H19 1.078
O11: C1 1.367, C10 1.367

Double bonds: C1=C2, C9=C10
Aromatic bonds: C4:C5, C4:O8, C5:C6, C6:C7, C7:O8

SMILES: C1=CC(c2ccco2)C=CO1

24
C9H13NO
C 2.250 3.124 3.566
C 2.149 1.803 3.433
C 2.468 1.067 2.169
N 1.352 0.217 1.790
C 0.852 0.405 0.634
C -0.267 -0.391 0.152
C -0.795 -0.211 -1.063
C -1.935 -1.008 -1.599
C -1.666 -1.593 -2.976
C -2.652 -2.628 -3.454
O -0.725 -1.239 -3.648
H 2.566 3.748 2.740
H 2.021 3.614 4.501
H 1.819 1.192 4.265
H 2.742 1.778 1.378
H 3.325 0.411 2.344
H 1.245 1.169 -0.049
H -0.649 -1.143 0.832
H -0.377 0.539 -1.723
H -2.826 -0.379 -1.708
H -2.215 -1.809 -0.913
H -2.550 -3.528 -2.847
H -2.461 -2.868 -4.495
H -3.673 -2.268 -3.329

Bonds of each atom but hydrogen, with their lengths:
C1: C2 1.332, H12 1.082, H13 1.080
C2: C1 1.332, C3 1.497, H14 1.084
C3: C2 1.497, N4 1.453, H15 1.098, H16 1.093
N4: C3 1.453, C5 1.273
C5: N4 1.273, C6 1.455, H17 1.098
C6: C5 1.455, C7 1.337, H18 1.083
C7: C6 1.337, C8 1.491, H19 1.083
C8: C7 1.491, C9 1.520, H20 1.096, H21 1.091
C9: C8 1.520, C10 1.507, O11 1.209
C10: C9 1.507, H22 1.090, H23 1.085, H24 1.090
O11: C9 1.209

Double bonds: C1=C2, N4=C5, C6=C7, C9=O11

SMILES: C=CC/N=C/C=C/CC(C)=O

22
C12H9Cl
Cl -5.041 0.382 1.336
C -3.371 0.253 0.898
C -2.604 1.403 0.784
C -1.265 1.293 0.430
C -0.682 0.047 0.189
C 0.743 -0.059 -0.195
C 1.321 0.884 -1.049
C 2.658 0.788 -1.413
C 3.441 -0.253 -0.926
C 2.877 -1.197 -0.075
C 1.539 -1.100 0.288
C -1.478 -1.094 0.315
C -2.818 -0.999 0.667
H -3.047 2.368 0.977
H -0.663 2.188 0.363
H 0.712 1.683 -1.449
H 3.085 1.523 -2.079
H 4.482 -0.328 -1.208
H 3.482 -2.003 0.316
H 1.115 -1.825 0.970
H -1.053 -2.067 0.112
H -3.433 -1.884 0.754

Bonds of each atom but hydrogen, with their lengths:
Cl1: C2 1.731
C2: Cl1 1.731, C3 1.387, C13 1.388
C3: C2 1.387, C4 1.389, H14 1.079
C4: C3 1.389, C5 1.397, H15 1.081
C5: C4 1.397, C6 1.480, C12 1.397
C6: C5 1.480, C7 1.397, C11 1.397
C7: C6 1.397, C8 1.389, H16 1.081
C8: C7 1.389, C9 1.391, H17 1.080
C9: C8 1.391, C10 1.390, H18 1.081
C10: C9 1.390, C11 1.390, H19 1.081
C11: C6 1.397, C10 1.390, H20 1.082
C12: C5 1.397, C13 1.389, H21 1.081
C13: C2 1.388, C12 1.389, H22 1.081

Aromatic bonds: C2:C3, C2:C13, C3:C4, C4:C5, C5:C12, C6:C7, C6:C11, C7:C8, C8:C9, C9:C10, C10:C11, C12:C13

SMILES: Clc1ccc(-c2ccccc2)cc1

25
C9H14ClN
C 2.636 1.610 1.640
N 1.455 2.407 1.406
C 1.716 3.801 1.107
C 0.418 1.820 0.720
C 0.303 0.519 0.372
C -0.891 0.013 -0.254
C -1.087 -1.273 -0.616
C -2.303 -1.723 -1.255
C -2.605 -2.976 -1.636
C -1.730 -4.160 -1.448
Cl -1.087 -4.746 -3.030
H 3.321 2.172 2.272
H 2.366 0.691 2.157
H 3.150 1.348 0.707
H 0.773 4.334 1.013
H 2.280 3.926 0.175
H 2.286 4.248 1.919
H -0.391 2.501 0.485
H 1.103 -0.181 0.571
H -1.687 0.728 -0.445
H -0.294 -1.988 -0.429
H -3.044 -0.954 -1.443
H -3.550 -3.161 -2.130
H -2.276 -5.003 -1.033
H -0.864 -3.955 -0.828

Bonds of each atom but hydrogen, with their lengths:
C1: N2 1.444, H12 1.088, H13 1.088, H14 1.097
N2: C1 1.444, C3 1.449, C4 1.375
C3: N2 1.449, H15 1.087, H16 1.097, H17 1.088
C4: N2 1.375, C5 1.352, H18 1.083
C5: C4 1.352, C6 1.440, H19 1.081
C6: C5 1.440, C7 1.350, H20 1.087
C7: C6 1.350, C8 1.446, H21 1.084
C8: C7 1.446, C9 1.344, H22 1.084
C9: C8 1.344, C10 1.484, H23 1.082
C10: C9 1.484, Cl11 1.805, H24 1.087, H25 1.085
Cl11: C10 1.805

Double bonds: C4=C5, C6=C7, C8=C9

SMILES: CN(C)/C=C/C=C/C=C\CCl

26
C9H12FO3P
C -0.327 4.074 0.634
O 0.548 3.028 0.224
P 0.780 1.816 1.278
O -0.700 1.148 1.091
C -1.030 0.056 1.949
O 1.728 0.893 0.366
C 1.352 0.500 -0.968
C 0.695 -0.849 -0.965
C -0.602 -1.010 -1.444
C -1.220 -2.257 -1.434
C -0.515 -3.333 -0.929
F -1.103 -4.541 -0.912
C 0.773 -3.211 -0.436
C 1.374 -1.959 -0.461
H -0.118 4.382 1.660
H -0.154 4.913 -0.033
H -1.364 3.751 0.560
H -0.652 -0.878 1.534
H -0.616 0.203 2.947
H -2.113 0.013 2.012
H 0.695 1.248 -1.405
H 2.281 0.479 -1.534
H -1.144 -0.149 -1.811
H -2.225 -2.396 -1.803
H 1.283 -4.081 -0.048
H 2.376 -1.838 -0.073

Bonds of each atom but hydrogen, with their lengths:
C1: O2 1.424, H15 1.091, H16 1.086, H17 1.089
O2: C1 1.424, P3 1.623
P3: O2 1.623, O4 1.635, O6 1.607
O4: P3 1.635, C5 1.427
C5: O4 1.427, H18 1.090, H19 1.090, H20 1.086
O6: P3 1.607, C7 1.441
C7: O6 1.441, C8 1.500, H21 1.087, H22 1.088
C8: C7 1.500, C9 1.392, C14 1.395
C9: C8 1.392, C10 1.392, H23 1.082
C10: C9 1.392, C11 1.382, H24 1.080
C11: C10 1.382, F12 1.344, C13 1.385
F12: C11 1.344
C13: C11 1.385, C14 1.389, H25 1.081
C14: C8 1.395, C13 1.389, H26 1.081

Aromatic bonds: C8:C9, C8:C14, C9:C10, C10:C11, C11:C13, C13:C14

SMILES: COP(OC)OCc1ccc(F)cc1

25
C12H11NS
C -3.147 3.143 0.937
C -2.466 2.311 0.149
S -1.762 0.821 0.743
C -0.261 0.727 -0.309
C -0.625 0.610 -1.755
C -0.368 1.559 -2.654
C 0.539 -0.454 0.178
C 1.845 -0.274 0.629
C 2.602 -1.352 1.063
C 2.047 -2.632 1.051
C 2.822 -3.753 1.500
N 3.446 -4.659 1.861
C 0.738 -2.825 0.605
C -0.007 -1.740 0.171
H -3.643 4.007 0.517
H -3.238 2.973 2.001
H -2.374 2.484 -0.916
H 0.314 1.639 -0.147
H -1.132 -0.302 -2.049
H 0.135 2.476 -2.375
H -0.645 1.438 -3.691
H 2.273 0.719 0.641
H 3.614 -1.210 1.412
H 0.316 -3.818 0.603
H -1.024 -1.890 -0.163

Bonds of each atom but hydrogen, with their lengths:
C1: C2 1.333, H15 1.081, H16 1.081
C2: C1 1.333, S3 1.752, H17 1.083
S3: C2 1.752, C4 1.835
C4: S3 1.835, C5 1.496, C7 1.507, H18 1.090
C5: C4 1.496, C6 1.332, H19 1.084
C6: C5 1.332, H20 1.082, H21 1.080
C7: C4 1.507, C8 1.393, C14 1.397
C8: C7 1.393, C9 1.387, H22 1.081
C9: C8 1.387, C10 1.395, H23 1.080
C10: C9 1.395, C11 1.435, C13 1.396
C11: C10 1.435, N12 1.158
N12: C11 1.158
C13: C10 1.396, C14 1.386, H24 1.079
C14: C7 1.397, C13 1.386, H25 1.081

Double bonds: C1=C2, C5=C6
Triple bond: C11#N12
Aromatic bonds: C7:C8, C7:C14, C8:C9, C9:C10, C10:C13, C13:C14

SMILES: C=CS[C@H](C=C)c1ccc(C#N)cc1

16
C3H6NO5P
N -1.003 0.986 -2.703
C -0.732 0.628 -1.431
O -1.601 0.134 -0.718
C 0.649 0.922 -0.983
C 1.301 0.225 -0.050
O 0.795 -0.904 0.521
P 0.232 -0.817 2.032
O 1.159 -0.207 2.969
O -1.149 -0.143 1.852
O -0.088 -2.335 2.302
H -0.276 1.273 -3.331
H -1.914 0.777 -3.068
H 1.167 1.751 -1.441
H 2.297 0.495 0.275
H -1.414 -0.058 0.899
H 0.577 -2.725 2.876

Bonds of each atom but hydrogen, with their lengths:
N1: C2 1.349, H11 1.003, H12 1.003
C2: N1 1.349, O3 1.228, C4 1.481
O3: C2 1.228
C4: C2 1.481, C5 1.335, H13 1.080
C5: C4 1.335, O6 1.363, H14 1.082
O6: C5 1.363, P7 1.615
P7: O6 1.615, O8 1.452, O9 1.547, O10 1.575
O8: P7 1.452
O9: P7 1.547, H15 0.993
O10: P7 1.575, H16 0.961

Double bonds: C2=O3, C4=C5, P7=O8

SMILES: NC(=O)/C=C\OP(=O)(O)O